# Computed conformers (gas phase, atoms numbered as in the SMILES, hydrogens last, ±0.1 kcal/mol)

## NC[C@H]1CCCC[C@@H](CCCl)C[C@@H]1CN

{"conformer": "1", "shape": "H16-N1-C2-C3 64°; N1-C2-C3-C4 53°; C7-C8-C9-C10 -170°; C8-C9-C10-Cl11 177°; C12-C13-C14-N15 177°", "energy_above_the_lowest_kcal_per_mol": 0.00}
{"conformer": "2", "shape": "H16-N1-C2-C3 -175°; N1-C2-C3-C4 65°; C7-C8-C9-C10 -64°; C8-C9-C10-Cl11 -175°; C12-C13-C14-N15 63°", "energy_above_the_lowest_kcal_per_mol": 1.11}
{"conformer": "3", "shape": "H16-N1-C2-C3 53°; N1-C2-C3-C4 59°; C7-C8-C9-C10 -173°; C8-C9-C10-Cl11 58°; C12-C13-C14-N15 168°", "energy_above_the_lowest_kcal_per_mol": 1.29}
{"conformer": "4", "shape": "H16-N1-C2-C3 -178°; N1-C2-C3-C4 172°; C7-C8-C9-C10 -68°; C8-C9-C10-Cl11 -177°; C12-C13-C14-N15 169°", "energy_above_the_lowest_kcal_per_mol": 1.78}
{"conformer": "5", "shape": "H16-N1-C2-C3 -51°; N1-C2-C3-C4 162°; C7-C8-C9-C10 -172°; C8-C9-C10-Cl11 60°; C12-C13-C14-N15 54°", "energy_above_the_lowest_kcal_per_mol": 1.85}

## CC(C)(C)c1cnc2ccncc2c1NN

{"conformer": "1", "shape": "C1-C2-C5-C6 -118°; C13-C14-N15-N16 -69°; C14-N15-N16-H31 -26°", "energy_above_the_lowest_kcal_per_mol": 0.00}
{"conformer": "2", "shape": "C1-C2-C5-C6 2°; C13-C14-N15-N16 -59°; C14-N15-N16-H31 -86°", "energy_above_the_lowest_kcal_per_mol": 0.89}
{"conformer": "3", "shape": "C1-C2-C5-C6 -125°; C13-C14-N15-N16 71°; C14-N15-N16-H31 -31°", "energy_above_the_lowest_kcal_per_mol": 1.76}
{"conformer": "4", "shape": "C1-C2-C5-C6 -176°; C13-C14-N15-N16 66°; C14-N15-N16-H31 -155°", "energy_above_the_lowest_kcal_per_mol": 3.38}

## CN[C@H]1S[C@H](C(F)F)C[C@H](Cl)[C@@H]1N

{"conformer": "1", "shape": "C1-N2-C3-S4 72°; S4-C5-C6-F7 -68°; C10-C12-N13-H25 53°; N2 on C3 axial; C6 on C5 equatorial; Cl11 on C10 equatorial; N13 on C12 axial", "energy_above_the_lowest_kcal_per_mol": 0.00}
{"conformer": "2", "shape": "C1-N2-C3-S4 165°; S4-C5-C6-F7 -69°; C10-C12-N13-H25 55°; N2 on C3 axial; C6 on C5 equatorial; Cl11 on C10 equatorial; N13 on C12 axial", "energy_above_the_lowest_kcal_per_mol": 0.32}
{"conformer": "3", "shape": "C1-N2-C3-S4 68°; S4-C5-C6-F7 178°; C10-C12-N13-H25 -175°; N2 on C3 axial; C6 on C5 equatorial; Cl11 on C10 equatorial; N13 on C12 axial", "energy_above_the_lowest_kcal_per_mol": 2.73}
{"conformer": "4", "shape": "C1-N2-C3-S4 156°; S4-C5-C6-F7 177°; C10-C12-N13-H25 -175°; N2 on C3 axial; C6 on C5 equatorial; Cl11 on C10 equatorial; N13 on C12 axial", "energy_above_the_lowest_kcal_per_mol": 2.79}
{"conformer": "5", "shape": "C1-N2-C3-S4 73°; S4-C5-C6-F7 -58°; C10-C12-N13-H25 -170°; N2 on C3 equatorial; C6 on C5 axial; Cl11 on C10 axial; N13 on C12 equatorial", "energy_above_the_lowest_kcal_per_mol": 3.15}

## CN[C@H]1S[C@H](C(F)F)C[C@@H](Cl)[C@@H]1N

{"conformer": "1", "shape": "C1-N2-C3-S4 71°; S4-C5-C6-F7 -176°; C10-C12-N13-H25 65°; N2 on C3 equatorial; C6 on C5 axial; Cl11 on C10 equatorial; N13 on C12 equatorial", "energy_above_the_lowest_kcal_per_mol": 0.00}
{"conformer": "2", "shape": "C1-N2-C3-S4 71°; S4-C5-C6-F7 -67°; C10-C12-N13-H25 -162°; N2 on C3 equatorial; C6 on C5 axial; Cl11 on C10 equatorial; N13 on C12 equatorial", "energy_above_the_lowest_kcal_per_mol": 1.49}
{"conformer": "3", "shape": "C1-N2-C3-S4 70°; S4-C5-C6-F7 60°; C10-C12-N13-H25 -162°; N2 on C3 equatorial; C6 on C5 axial; Cl11 on C10 equatorial; N13 on C12 equatorial", "energy_above_the_lowest_kcal_per_mol": 2.76}
{"conformer": "4", "shape": "C1-N2-C3-S4 71°; S4-C5-C6-F7 59°; C10-C12-N13-H25 68°", "energy_above_the_lowest_kcal_per_mol": 3.30}
{"conformer": "5", "shape": "C1-N2-C3-S4 -78°; S4-C5-C6-F7 -173°; C10-C12-N13-H25 -54°; N2 on C3 equatorial; C6 on C5 axial; Cl11 on C10 equatorial; N13 on C12 equatorial", "energy_above_the_lowest_kcal_per_mol": 4.21}

## CC(C)(C)CC(C)(C)c1ccccc1

{"conformer": "1", "shape": "C1-C2-C5-C6 46°; C2-C5-C6-C7 56°; C5-C6-C9-C10 -53°", "energy_above_the_lowest_kcal_per_mol": 0.00}
{"conformer": "2", "shape": "C1-C2-C5-C6 -72°; C2-C5-C6-C7 172°; C5-C6-C9-C10 -115°", "energy_above_the_lowest_kcal_per_mol": 0.16}
{"conformer": "3", "shape": "C1-C2-C5-C6 -76°; C2-C5-C6-C7 -72°; C5-C6-C9-C10 -107°", "energy_above_the_lowest_kcal_per_mol": 2.12}
{"conformer": "4", "shape": "C1-C2-C5-C6 48°; C2-C5-C6-C7 -75°; C5-C6-C9-C10 12°", "energy_above_the_lowest_kcal_per_mol": 3.48}

## O=C(O)CCCOP(=O)(O)O

{"conformer": "1", "shape": "O1-C2-O3-H12 -2°; O1-C2-C4-C5 124°; C2-C4-C5-C6 -77°; C4-C5-C6-O7 54°; C5-C6-O7-P8 -132°; hydrogen bond O11-H···O1 1.84 Å", "energy_above_the_lowest_kcal_per_mol": 0.00}
{"conformer": "2", "shape": "O1-C2-O3-H12 3°; O1-C2-C4-C5 -5°; C2-C4-C5-C6 -83°; C4-C5-C6-O7 79°; C5-C6-O7-P8 -97°; hydrogen bond O10-H···O1 1.93 Å", "energy_above_the_lowest_kcal_per_mol": 0.00}
{"conformer": "3", "shape": "O1-C2-O3-H12 0°; O1-C2-C4-C5 -34°; C2-C4-C5-C6 -76°; C4-C5-C6-O7 59°; C5-C6-O7-P8 92°; hydrogen bond O10-H···O1 1.82 Å", "energy_above_the_lowest_kcal_per_mol": 0.04}
{"conformer": "4", "shape": "O1-C2-O3-H12 1°; O1-C2-C4-C5 -105°; C2-C4-C5-C6 60°; C4-C5-C6-O7 58°; C5-C6-O7-P8 -130°; hydrogen bond O10-H···O1 1.79 Å", "energy_above_the_lowest_kcal_per_mol": 0.18}
{"conformer": "5", "shape": "O1-C2-O3-H12 175°; O1-C2-C4-C5 -75°; C2-C4-C5-C6 -70°; C4-C5-C6-O7 -71°; C5-C6-O7-P8 113°; hydrogen bond O3-H···O9 1.76 Å", "energy_above_the_lowest_kcal_per_mol": 3.12}